Calculated positions (Å), relaxed molecules. Atoms in the order of the SMILES, hydrogens last

## C=CC1CCCCC1

22
C=CC1CCCCC1
C 3.174 0.518 -0.549
C 2.151 -0.208 -0.101
C 0.714 0.201 -0.166
C 0.112 0.312 1.237
C -1.364 0.692 1.191
C -2.160 -0.296 0.349
C -1.575 -0.411 -1.054
C -0.099 -0.789 -1.007
H 4.193 0.168 -0.472
H 3.014 1.487 -1.004
H 2.347 -1.177 0.352
H 0.657 1.185 -0.644
H 0.222 -0.655 1.741
H 0.679 1.039 1.822
H -1.462 1.693 0.759
H -1.769 0.743 2.203
H -3.208 0.005 0.299
H -2.134 -1.279 0.829
H -2.131 -1.145 -1.640
H -1.683 0.549 -1.567
H 0.005 -1.786 -0.565
H 0.317 -0.843 -2.014

Bonds of each atom but hydrogen, with their lengths:
C1: C2 1.332, H9 1.080, H10 1.082
C2: C1 1.332, C3 1.495, H11 1.087
C3: C2 1.495, C4 1.531, C8 1.532, H12 1.095
C4: C3 1.531, C5 1.525, H13 1.096, H14 1.092
C5: C4 1.525, C6 1.523, H15 1.095, H16 1.091
C6: C5 1.523, C7 1.524, H17 1.092, H18 1.094
C7: C6 1.524, C8 1.524, H19 1.091, H20 1.094
C8: C3 1.532, C7 1.524, H21 1.096, H22 1.091

## O=C/C(O)=C/C(=O)CCC(=O)O

20
O=C/C(O)=C/C(=O)CCC(=O)O
O 2.040 -3.917 0.388
C 0.953 -3.825 -0.125
C 0.159 -2.559 -0.139
O -1.023 -2.699 -0.729
C 0.629 -1.408 0.397
C -0.175 -0.200 0.346
O -1.297 -0.198 -0.168
C 0.391 1.054 0.962
C -0.422 2.283 0.621
C -0.331 2.610 -0.844
O 0.444 2.116 -1.621
O -1.214 3.562 -1.198
H 0.459 -4.674 -0.624
H -1.449 -1.809 -0.687
H 1.610 -1.411 0.845
H 1.423 1.163 0.627
H 0.423 0.901 2.043
H -1.473 2.150 0.873
H -0.065 3.150 1.175
H -1.085 3.717 -2.142

Bonds of each atom but hydrogen, with their lengths:
O1: C2 1.205
C2: O1 1.205, C3 1.494, H13 1.102
C3: C2 1.494, O4 1.328, C5 1.354
O4: C3 1.328, H14 0.988
C5: C3 1.354, C6 1.452, H15 1.078
C6: C5 1.452, O7 1.234, C8 1.507
O7: C6 1.234
C8: C6 1.507, C9 1.513, H16 1.090, H17 1.092
C9: C8 1.513, C10 1.504, H18 1.089, H19 1.089
C10: C9 1.504, O11 1.203, O12 1.346
O11: C10 1.203
O12: C10 1.346, H20 0.965

C3=C5 Z: O4 and C6 on the same side